Computed reaction enthalpies from bond strengths (isolated molecules, 298.15 K, bond dissociation enthalpies in kcal/mol, from a machine-learned potential, ±0.5 kcal/mol)

CC1CC(=O)N(C(N)=O)C1 + C (methane) → CC1CC(=O)N(C)C1 + NC=O (formamide): ΔH 20.9 kcal/mol
  broken: N-C in CC1CC(=O)N(C(N)=O)C1 103.9, C-H in C (methane) 104.7
  formed: N-C in CC1CC(=O)N(C)C1 93.9, C-H in NC=O (formamide) 93.8